Calculated enthalpies of isomers (gas phase, 298.15 K):

**C9H19NO (±2 kJ/mol)**

isomer: relative enthalpy (kJ/mol)
- CC(C)[C@@H]1CO[C@@H](N(C)C)C1: 126.8
- CCCNC(=O)CC(C)(C)C: 0.0
- CC(C)[C@@H](CC=O)CN(C)C: 140.3

**C15H29BN2O4S (±1.4 kJ/mol)**

- CS[C@@H]1C[C@@H]2C[C@@H](NO)C[C@]2(C(C)(C)C)N(C(=O)CB(O)O)C1: 0.0
- CS[C@@H]1C[C@@H]2C[C@H](NO)C[C@@]2(C(C)(C)C)N(C(=O)CB(O)O)C1: 40.9
- CS[C@@H]1C[C@H]2C[C@@H](NO)C[C@]2(C(C)(C)C)N(C(=O)CB(O)O)C1: 42.0
- CS[C@@H]1C[C@@H]2C[C@@H](NO)C[C@@]2(C(C)(C)C)N(C(=O)CB(O)O)C1: 38.0

**C13H17ClN2O4S (±1.3 kJ/mol)**

- O=S(=O)(c1cnnc(Cl)c1)[C@@H]1CO[C@@H]2CCCOC[C@H]2C1: 8.8
- O=S(=O)(c1cnnc(Cl)c1)[C@@H]1CO[C@H]2CCCOC[C@H]2C1: 2.0
- O=S(=O)(c1cnnc(Cl)c1)[C@@H]1CO[C@@H]2CCCOC[C@@H]2C1: 8.2
- O=S(=O)(c1cnnc(Cl)c1)[C@@H]1CO[C@H]2CCCOC[C@@H]2C1: 0.0

**C9H17N3Si (±2 kJ/mol)**

- C[C@@H](C[Si](C)(C)C)c1cnncn1: 91.6
- Cc1cnnc(CN[Si](C)(C)C)c1: 25.3
- CN(C)c1nnccc1[Si](C)(C)C: 124.4
- C[Si](C)(C)c1ccncc1CNN: 103.4
- C[Si](C)(C)NNc1cccc(N)c1: 0.0
- CN(C)c1nccnc1[Si](C)(C)C: 55.5

**C5H11NO (±0.7 kJ/mol)**

- CO/C(C)=C\CN: 11.1
- CO/C(C)=C/CN: 0.0

**C5H9ClO2 (±0.8 kJ/mol)**

- OCC[C@@H]1O[C@H]1CCl: 0.0
- OCC[C@@H]1O[C@@H]1CCl: 6.4